Conformers of O=C[C@H]1C[N@@]1CF (calculated, gas phase, atoms numbered as in the SMILES, hydrogens last, ±0.1 kcal/mol)

conformer: shape | energy above the lowest (kcal/mol)
1: O1-C2-C3-C4 149°; C4-N5-C6-F7 28° | 0.00
2: O1-C2-C3-C4 -16°; C4-N5-C6-F7 151° | 2.06
3: O1-C2-C3-C4 -45°; C4-N5-C6-F7 -109° | 2.79